Bond dissociation enthalpy by substituent (calculated, gas phase, 298.15 K, ±0.6 kcal/mol):

| substituent | molecule | product | bond dissociation enthalpy (kcal/mol) |
| --- | --- | --- | --- |
| vinyl | C=CC1CCN(O)C(=O)C1 | C=C[C]1CCN(O)C(=O)C1 + [H] | 84.2 |
| formyl | O=CC1CCN(O)C(=O)C1 | O=C[C]1CCN(O)C(=O)C1 + [H] | 87.5 |
| ethynyl | C#CC1CCN(O)C(=O)C1 | C#C[C]1CCN(O)C(=O)C1 + [H] | 87.5 |
| phenyl | O=C1CC(c2ccccc2)CCN1O | O=C1C[C](c2ccccc2)CCN1O + [H] | 88.4 |
| acetyl | CC(=O)C1CCN(O)C(=O)C1 | CC(=O)[C]1CCN(O)C(=O)C1 + [H] | 89.2 |
| cyano | N#CC1CCN(O)C(=O)C1 | N#C[C]1CCN(O)C(=O)C1 + [H] | 90.8 |
| carboxy | O=C(O)C1CCN(O)C(=O)C1 | O=C(O)[C]1CCN(O)C(=O)C1 + [H] | 91.1 |
| amino | NC1CCN(O)C(=O)C1 | N[C]1CCN(O)C(=O)C1 + [H] | 91.4 |
| methoxycarbonyl | COC(=O)C1CCN(O)C(=O)C1 | COC(=O)[C]1CCN(O)C(=O)C1 + [H] | 91.7 |
| methylthio | CSC1CCN(O)C(=O)C1 | CS[C]1CCN(O)C(=O)C1 + [H] | 92.2 |
| carbamoyl | NC(=O)C1CCN(O)C(=O)C1 | NC(=O)[C]1CCN(O)C(=O)C1 + [H] | 92.8 |
| mercapto | O=C1CC(S)CCN1O | O=C1C[C](S)CCN1O + [H] | 93.4 |
| acetamido | CC(=O)NC1CCN(O)C(=O)C1 | CC(=O)N[C]1CCN(O)C(=O)C1 + [H] | 94.9 |
| hydroxy | O=C1CC(O)CCN1O | O=C1C[C](O)CCN1O + [H] | 95.1 |
| methoxy | COC1CCN(O)C(=O)C1 | CO[C]1CCN(O)C(=O)C1 + [H] | 95.6 |
| cyclopropyl | O=C1CC(C2CC2)CCN1O | O=C1C[C](C2CC2)CCN1O + [H] | 96.4 |
| isopropyl | CC(C)C1CCN(O)C(=O)C1 | CC(C)[C]1CCN(O)C(=O)C1 + [H] | 97.2 |
| tert-butyl | CC(C)(C)C1CCN(O)C(=O)C1 | CC(C)(C)[C]1CCN(O)C(=O)C1 + [H] | 97.4 |
| methyl | CC1CCN(O)C(=O)C1 | C[C]1CCN(O)C(=O)C1 + [H] | 97.4 |
| H | O=C1CCCCN1O | O=C1C[CH]CCN1O + [H] | 99.3 |

| substituent | molecule | product | bond dissociation enthalpy (kcal/mol) |
| --- | --- | --- | --- |
| propargyl | C#CCc1ccc(-c2cccs2)cc1 | C#CCc1c[c]c(-c2cccs2)cc1 + [H] | 112.0 |
| dimethylphosphino | CP(C)c1ccc(-c2cccs2)cc1 | CP(C)c1c[c]c(-c2cccs2)cc1 + [H] | 112.1 |
| H | c1ccc(-c2cccs2)cc1 | [c]1ccccc1-c1cccs1 + [H] | 112.3 |
| methylthio | CSc1ccc(-c2cccs2)cc1 | CSc1c[c]c(-c2cccs2)cc1 + [H] | 112.5 |
| methyl | Cc1ccc(-c2cccs2)cc1 | Cc1c[c]c(-c2cccs2)cc1 + [H] | 112.5 |
| phenoxy | c1ccc(Oc2ccc(-c3cccs3)cc2)cc1 | [c]1cc(Oc2ccccc2)ccc1-c1cccs1 + [H] | 112.6 |
| fluoro | Fc1ccc(-c2cccs2)cc1 | Fc1c[c]c(-c2cccs2)cc1 + [H] | 113.0 |
| nitro | O=[N+]([O-])c1ccc(-c2cccs2)cc1 | O=[N+]([O-])c1c[c]c(-c2cccs2)cc1 + [H] | 113.0 |
| trifluoromethyl | FC(F)(F)c1ccc(-c2cccs2)cc1 | FC(F)(F)c1c[c]c(-c2cccs2)cc1 + [H] | 113.2 |
| trifluoromethoxy | FC(F)(F)Oc1ccc(-c2cccs2)cc1 | FC(F)(F)Oc1c[c]c(-c2cccs2)cc1 + [H] | 113.2 |

| substituent | molecule | product | bond dissociation enthalpy (kcal/mol) |
| --- | --- | --- | --- |
| carbamoyl | NC(=O)c1ccc(Cc2ccccc2)s1 | NC(=O)c1[c]cc(Cc2ccccc2)s1 + [H] | 114.1 |
| acetyl | CC(=O)c1ccc(Cc2ccccc2)s1 | CC(=O)c1[c]cc(Cc2ccccc2)s1 + [H] | 114.8 |
| phenyl | c1ccc(Cc2ccc(-c3ccccc3)s2)cc1 | [c]1cc(Cc2ccccc2)sc1-c1ccccc1 + [H] | 114.8 |
| aminomethyl | NCc1ccc(Cc2ccccc2)s1 | NCc1[c]cc(Cc2ccccc2)s1 + [H] | 115.0 |
| methyl | Cc1ccc(Cc2ccccc2)s1 | Cc1[c]cc(Cc2ccccc2)s1 + [H] | 115.1 |
| ethyl | CCc1ccc(Cc2ccccc2)s1 | CCc1[c]cc(Cc2ccccc2)s1 + [H] | 115.1 |
| cyclopropyl | c1ccc(Cc2ccc(C3CC3)s2)cc1 | [c]1cc(Cc2ccccc2)sc1C1CC1 + [H] | 115.1 |
| H | c1ccc(Cc2cccs2)cc1 | [c]1csc(Cc2ccccc2)c1 + [H] | 115.1 |
| vinyl | C=Cc1ccc(Cc2ccccc2)s1 | C=Cc1[c]cc(Cc2ccccc2)s1 + [H] | 115.4 |
| dimethylamino | CN(C)c1ccc(Cc2ccccc2)s1 | CN(C)c1[c]cc(Cc2ccccc2)s1 + [H] | 115.5 |
| methylthio | CSc1ccc(Cc2ccccc2)s1 | CSc1[c]cc(Cc2ccccc2)s1 + [H] | 115.8 |
| amino | Nc1ccc(Cc2ccccc2)s1 | Nc1[c]cc(Cc2ccccc2)s1 + [H] | 115.9 |
| mercapto | Sc1ccc(Cc2ccccc2)s1 | Sc1[c]cc(Cc2ccccc2)s1 + [H] | 116.0 |
| acetoxy | CC(=O)Oc1ccc(Cc2ccccc2)s1 | CC(=O)Oc1[c]cc(Cc2ccccc2)s1 + [H] | 116.1 |
| hydroxy | Oc1ccc(Cc2ccccc2)s1 | Oc1[c]cc(Cc2ccccc2)s1 + [H] | 116.2 |
| ethynyl | C#Cc1ccc(Cc2ccccc2)s1 | C#Cc1[c]cc(Cc2ccccc2)s1 + [H] | 116.2 |
| bromo | Brc1ccc(Cc2ccccc2)s1 | Brc1[c]cc(Cc2ccccc2)s1 + [H] | 116.5 |
| methoxycarbonyl | COC(=O)c1ccc(Cc2ccccc2)s1 | COC(=O)c1[c]cc(Cc2ccccc2)s1 + [H] | 116.5 |
| trifluoromethyl | FC(F)(F)c1ccc(Cc2ccccc2)s1 | FC(F)(F)c1[c]cc(Cc2ccccc2)s1 + [H] | 116.7 |
| methylsulfonyl | CS(=O)(=O)c1ccc(Cc2ccccc2)s1 | CS(=O)(=O)c1[c]cc(Cc2ccccc2)s1 + [H] | 117.0 |